Electron affinities of radicals (computed, gas phase, 298.15 K, machine-learned potential, ±0.4 kcal/mol)

radical: anion, electron affinity (kcal/mol)
CSC1CCN([S])C1: CSC1CCN([S-])C1, 34.0
CSc1cccnc1[S]: CSc1cccnc1[S-], 63.4
[CH2]S(=O)CCCF: [CH2-]S(=O)CCCF, 44.4
CS(=O)[CH]CCF: CS(=O)[CH-]CCF, 41.7